Conformers (calculated, isolated molecules, atoms numbered as in the SMILES, hydrogens last, from a machine-learned potential, ±0.4 kJ/mol):

Oc1ccc(Br)s1

conformer  shape             energy above the lowest (kJ/mol)
1          H8-O1-C2-C3 0°    0.00
2          H8-O1-C2-C3 179°  2.05

Oc1ccc(C2CC2)s1

conformer  shape                                 energy above the lowest (kJ/mol)
1          H10-O1-C2-C3 1°; C4-C5-C6-C7 -102°    0.00
2          H10-O1-C2-C3 175°; C4-C5-C6-C7 -103°  1.17
3          H10-O1-C2-C3 0°; C4-C5-C6-C7 -36°     4.38

Oc1ccc(Cc2ccccc2)s1

conformer  shape                                                  energy above the lowest (kJ/mol)
1          H14-O1-C2-C3 3°; C4-C5-C6-C7 -118°; C5-C6-C7-C8 -126°  0.00
2          H14-O1-C2-C3 173°; C4-C5-C6-C7 128°; C5-C6-C7-C8 111°  1.23
3          H14-O1-C2-C3 0°; C4-C5-C6-C7 79°; C5-C6-C7-C8 -151°    4.00
4          H14-O1-C2-C3 2°; C4-C5-C6-C7 -68°; C5-C6-C7-C8 116°    4.36
5          H14-O1-C2-C3 0°; C4-C5-C6-C7 63°; C5-C6-C7-C8 72°      4.61